Relaxed molecules, calculated positions (Å). Atoms in the order of the SMILES, hydrogens last

atom x y z
O1 -3.199 2.878 1.927
N2 -2.653 2.009 2.592
O3 -2.680 1.948 3.813
C4 -1.912 0.966 1.874
C5 -1.883 0.999 0.490
C6 -1.177 0.008 -0.182
C7 -0.513 -0.994 0.522
C8 0.260 -2.050 -0.211
S9 2.058 -1.880 -0.004
C10 2.331 -0.281 -0.795
C11 2.176 -0.316 -2.285
C12 1.714 0.858 -3.023
O13 0.835 -0.246 -2.783
C14 -0.559 -0.994 1.919
C15 -1.262 -0.018 2.606
H16 -2.402 1.784 -0.037
H17 -1.128 0.015 -1.262
H18 0.043 -3.039 0.195
H19 0.015 -2.049 -1.270
H20 3.355 -0.010 -0.538
H21 1.662 0.465 -0.362
H22 2.794 -1.040 -2.805
H23 1.469 1.760 -2.475
H24 2.007 0.990 -4.056
H25 -0.032 -1.762 2.469
H26 -1.316 -0.005 3.682

SMILES: O=[N+]([O-])c1ccc(CSC[C@@H]2CO2)cc1

---

atom x y z
C1 -1.749 1.691 -2.043
C2 -2.372 0.847 -1.222
C3 -1.864 -0.511 -0.847
C4 -1.760 -0.708 0.667
C5 -0.748 0.216 1.319
F6 -0.845 0.029 2.701
C7 0.667 -0.044 0.891
C8 1.345 -1.170 1.356
C9 2.645 -1.434 0.947
C10 3.248 -0.559 0.059
F11 4.506 -0.810 -0.340
C12 2.606 0.564 -0.424
C13 1.307 0.818 0.005
H14 -0.804 1.427 -2.503
H15 -2.169 2.656 -2.286
H16 -3.319 1.144 -0.780
H17 -0.893 -0.682 -1.316
H18 -2.546 -1.268 -1.239
H19 -1.478 -1.738 0.889
H20 -2.729 -0.523 1.133
H21 -1.004 1.258 1.124
H22 0.859 -1.832 2.059
H23 3.192 -2.293 1.305
H24 3.119 1.223 -1.108
H25 0.789 1.697 -0.352

SMILES: C=CCC[C@@H](F)c1ccc(F)cc1

---

atom x y z
N1 0.140 -1.197 2.078
C2 1.125 -0.593 1.399
C3 0.970 0.066 0.215
C4 -0.310 0.181 -0.423
O5 -1.355 -0.298 0.032
C6 -0.389 0.939 -1.734
O7 -1.697 0.957 -2.226
H8 0.323 -1.650 2.950
H9 -0.792 -1.156 1.691
H10 2.106 -0.653 1.852
H11 1.834 0.515 -0.249
H12 0.287 0.462 -2.451
H13 -0.023 1.957 -1.566
H14 -2.215 0.471 -1.569

SMILES: N/C=C\C(=O)CO

---

atom x y z
N1 1.116 2.302 1.651
C2 1.131 1.330 1.026
C3 1.105 0.097 0.243
C4 -0.302 -0.290 -0.135
C5 -1.281 0.757 -0.543
Cl6 -0.692 1.595 -2.010
N7 -0.730 -1.493 -0.174
O8 0.246 -2.414 0.205
H9 1.569 -0.706 0.811
H10 1.690 0.248 -0.666
H11 -2.236 0.301 -0.776
H12 -1.392 1.520 0.222
H13 -0.225 -3.248 0.144

SMILES: N#CC/C(CCl)=N\O

---

atom x y z
C1 0.656 -2.660 -4.379
C2 0.290 -1.968 -3.462
C3 -0.120 -1.090 -2.369
C4 0.680 0.212 -2.388
S5 0.162 1.352 -1.092
C6 0.994 0.612 0.290
O7 1.705 -0.358 0.187
C8 0.692 1.286 1.607
C9 -0.143 0.369 2.466
C10 -1.075 0.959 3.482
C11 -1.627 0.312 2.240
H12 0.973 -3.281 -5.179
H13 0.037 -1.591 -1.415
H14 -1.184 -0.868 -2.456
H15 1.740 0.009 -2.246
H16 0.542 0.740 -3.329
H17 0.163 2.226 1.439
H18 1.645 1.506 2.091
H19 0.342 -0.561 2.730
H20 -1.122 2.038 3.547
H21 -1.194 0.442 4.421
H22 -2.035 0.958 1.476
H23 -2.120 -0.642 2.340

SMILES: C#CCCSC(=O)CC1CC1

---

atom x y z
N1 1.119 1.231 -2.145
C2 0.069 0.676 -1.528
O3 -0.923 1.305 -1.173
C4 0.175 -0.836 -1.322
O5 1.521 -1.270 -1.333
C6 -0.539 -1.244 -0.056
O7 0.147 -0.612 1.036
P8 -0.721 0.244 2.071
O9 -2.010 -0.367 2.364
O10 -0.701 1.706 1.521
O11 0.266 0.392 3.288
H12 1.119 2.220 -2.316
H13 1.921 0.668 -2.358
H14 -0.316 -1.312 -2.174
H15 1.876 -1.096 -0.454
H16 -0.465 -2.321 0.077
H17 -1.586 -0.953 -0.081
H18 -0.940 1.744 0.575
H19 -0.013 -0.174 4.013

SMILES: NC(=O)[C@@H](O)COP(=O)(O)O